Tautomeric equilibria, calculated (gas phase, 298.15 K, from a machine-learned potential, ±0.6 kcal/mol)

| tautomer A | tautomer B | ΔH (A to B) (kcal/mol) | ΔG (A to B) (kcal/mol) |
| --- | --- | --- | --- |
| NCCC(=O)C=CCc1ccccc1 | NCCC(O)=CC=Cc1ccccc1 | 3.3 | 3.8 |
| NCCC(=O)C=CCc1ccccc1 | NCC=C(O)CC=Cc1ccccc1 | 6.8 | 7.3 |
| NCCC(=O)C=CCc1ccccc1 | NCCC(=O)CC=Cc1ccccc1 | 0.0 | -0.1 |
| NCCC(=O)C=CCc1ccccc1 | NCC=C(O)C=CCc1ccccc1 | 5.7 | 6.2 |